Tautomeric equilibria (computed, isolated molecules, 298.15 K, machine-learned potential, ±1.5 kJ/mol)

tautomer A: tautomer B, ΔH (A to B) (kJ/mol), ΔG (A to B) (kJ/mol), B at equilibrium (%)
CCc1coc(S)n1: CCc1coc(=S)[nH]1, -9, -7, 94